## Bonds broken and formed, calculated (gas phase, 298.15 K, bond dissociation enthalpies in kcal/mol, ±0.5 kcal/mol)

CC(=O)CC=C=CCOc1ccccc1 + ClCl -> Cl + CC(=O)CC=C=CCOc1ccccc1Cl
Broken: H-C in CC(=O)CC=C=CCOc1ccccc1 112.5, Cl-Cl in ClCl 57.8
Formed: H-Cl in Cl 103.0, C-Cl in CC(=O)CC=C=CCOc1ccccc1Cl 93.7
ΔH = 170.3 - 196.7 = -26.4 kcal/mol

CC(=O)CCC=C=CC(F)F + S -> FC(F)C=C=CS + CCC(C)=O
Broken: C-C in CC(=O)CCC=C=CC(F)F 83.1, S-H in S 90.9
Formed: C-S in FC(F)C=C=CS 64.8, C-H in CCC(C)=O 101.7
ΔH = 174.0 - 166.5 = 7.5 kcal/mol

CC(=O)CCC=C=CCF + S -> CC(=O)CS + CC=C=CCF
Broken: C-C in CC(=O)CCC=C=CCF 74.0, S-H in S 90.9
Formed: C-S in CC(=O)CS 68.3, C-H in CC=C=CCF 89.3
ΔH = 164.9 - 157.6 = 7.3 kcal/mol

CC(=O)NCC=C=CCCl + ClCl -> CC(=O)NCC=C=CCl + ClCCl
Broken: C-C in CC(=O)NCC=C=CCCl 77.9, Cl-Cl in ClCl 57.8
Formed: C-Cl in CC(=O)NCC=C=CCl 71.8, C-Cl in ClCCl 78.8
ΔH = 135.7 - 150.6 = -14.9 kcal/mol

CC(=O)OCC=C=CCC#N + [H][H] -> COC(C)=O + C=C=CCC#N
Broken: C-C in CC(=O)OCC=C=CCC#N 78.8, H-H in [H][H] 104.1
Formed: C-H in COC(C)=O 99.4, C-H in C=C=CCC#N 90.6
ΔH = 182.9 - 190.0 = -7.1 kcal/mol